## Proton affinities of CSCOC(=O)OCOc1ccccc1, calculated (gas phase, 298.15 K, from a machine-learned potential, ±3 kJ/mol)

ion formed                atom  proton affinity (kJ/mol)
CSCOC(=[OH+])OCOc1ccccc1  O     855.5
C[SH+]COC(=O)OCOc1ccccc1  S     835.5
CSC[OH+]C(=O)OCOc1ccccc1  O     767.5